**Computed electron affinities of radicals (gas phase, 298.15 K, ±0.6 kcal/mol)**

radical,anion,electron affinity (kcal/mol)
[NH]NC1OCNC1C=O,[NH-]NC1OCNC1C=O,19.4
N[N]C1OCNC1C=O,N[N-]C1OCNC1C=O,26.0
CC(C)[C](N)C(=O)NCCc1ccccc1,CC(C)[C-](N)C(=O)NCCc1ccccc1,26.7
NNC1OCN[C]1C=O,NNC1OCN[C-]1C=O,35.1
NNC1OC[N]C1C=O,NNC1OC[N-]C1C=O,38.0
CC(C)C([NH])C(=O)NCCc1ccccc1,CC(C)C([NH-])C(=O)NCCc1ccccc1,39.5
CC(C)C1CCC(C=N[O])CCC1C(=O)Cc1ncns1,CC(C)C1CCC(C=N[O-])CCC1C(=O)Cc1ncns1,45.2
CC(C)C1CCC(C=NO)CC[C]1C(=O)Cc1ncns1,CC(C)C1CCC(C=NO)CC[C-]1C(=O)Cc1ncns1,54.4
CC(C)C(N)C(=O)[N]CCc1ccccc1,CC(C)C(N)C(=O)[N-]CCc1ccccc1,70.2
CC(C)C1CCC(C=NO)CCC1C(=O)[CH]c1ncns1,CC(C)C1CCC(C=NO)CCC1C(=O)[CH-]c1ncns1,70.6